A distorted molecule: calculated positions (Å) and forces (kJ/mol/Å, ±0.9); atoms in the order of the SMILES, hydrogens last

Cc1ccc(CCCBr)cc1:

Energy above the relaxed shape: 31.5 kJ/mol

Positions:
C1 -1.683 -1.607 2.991
C2 -0.845 -1.165 1.784
C3 0.061 -0.124 1.936
C4 0.820 0.316 0.896
C5 0.689 -0.288 -0.363
C6 1.504 0.181 -1.509
C7 0.673 1.057 -2.484
C8 0.106 2.287 -1.833
Br9 1.486 3.522 -1.259
C10 -0.176 -1.338 -0.521
C11 -0.971 -1.748 0.596
H12 -2.695 -1.965 2.676
H13 -1.826 -0.787 3.711
H14 -1.194 -2.454 3.516
H15 0.122 0.369 2.924
H16 1.565 1.124 0.994
H17 2.360 0.789 -1.170
H18 1.889 -0.639 -2.152
H19 -0.114 0.468 -2.878
H20 1.295 1.367 -3.361
H21 -0.514 2.853 -2.524
H22 -0.459 2.054 -0.959
H23 -0.289 -1.829 -1.452
H24 -1.645 -2.580 0.452

Forces:
C1 -25.9 -41.6 -28.1
C2 -76.5 59.4 291.7
C3 -6.6 79.0 158.7
C4 89.4 59.9 -74.0
C5 64.2 -7.4 -1.7
C6 55.7 59.9 -142.8
C7 164.9 60.0 -3.3
C8 -15.1 23.8 -69.4
Br9 12.9 9.4 5.2
C10 -114.9 -16.2 182.4
C11 44.6 -115.3 -331.6
H12 82.0 30.8 17.9
H13 12.4 -29.2 -29.0
H14 -23.0 50.2 -23.7
H15 9.5 -32.2 -64.4
H16 -57.1 -42.2 11.5
H17 -25.0 -36.8 -7.4
H18 -10.5 21.5 70.9
H19 -99.9 -54.2 -31.4
H20 -31.9 -26.6 68.9
H21 4.1 0.6 7.0
H22 -34.7 -12.4 59.5
H23 -3.3 -36.2 -70.8
H24 -15.4 -4.5 4.1